# Calculated bond lengths and angles (isolated molecules, atoms numbered as in the SMILES, hydrogens last)

## NS(=O)(=O)[C@H]1C[C@H](Nc2ccoc2)C[C@@H]1/N=N/c1cnnnc1

{"bond": "N1-S2", "length_angstrom": 1.645}
{"bond": "S2=O3", "length_angstrom": 1.430}
{"bond": "S2=O4", "length_angstrom": 1.427}
{"bond": "S2-C5", "length_angstrom": 1.772}
{"bond": "C5-C6", "length_angstrom": 1.537}
{"bond": "C6-C7", "length_angstrom": 1.537}
{"bond": "C7-N8", "length_angstrom": 1.451}
{"bond": "N8-C9", "length_angstrom": 1.392}
{"bond": "C9:C10", "length_angstrom": 1.436}
{"bond": "C10:C11", "length_angstrom": 1.354}
{"bond": "C11:O12", "length_angstrom": 1.351}
{"bond": "O12:C13", "length_angstrom": 1.371}
{"bond": "C7-C14", "length_angstrom": 1.524}
{"bond": "C14-C15", "length_angstrom": 1.536}
{"bond": "C15-N16", "length_angstrom": 1.465}
{"bond": "N16=N17", "length_angstrom": 1.244}
{"bond": "N17-C18", "length_angstrom": 1.424}
{"bond": "C18:C19", "length_angstrom": 1.384}
{"bond": "C19:N20", "length_angstrom": 1.332}
{"bond": "N20:N21", "length_angstrom": 1.326}
{"bond": "N21:N22", "length_angstrom": 1.321}
{"bond": "N22:C23", "length_angstrom": 1.335}
{"bond": "C15-C5", "length_angstrom": 1.547}
{"bond": "C23:C18", "length_angstrom": 1.380}
{"bond": "C13:C9", "length_angstrom": 1.362}
{"bond": "N1-H24", "length_angstrom": 1.010}
{"bond": "N1-H25", "length_angstrom": 1.010}
{"bond": "C5-H26", "length_angstrom": 1.090}
{"bond": "C6-H27", "length_angstrom": 1.087}
{"bond": "C6-H28", "length_angstrom": 1.091}
{"bond": "C7-H29", "length_angstrom": 1.091}
{"bond": "N8-H30", "length_angstrom": 1.010}
{"bond": "C10-H31", "length_angstrom": 1.076}
{"bond": "C11-H32", "length_angstrom": 1.074}
{"bond": "C13-H33", "length_angstrom": 1.073}
{"bond": "C14-H34", "length_angstrom": 1.089}
{"bond": "C14-H35", "length_angstrom": 1.089}
{"bond": "C15-H36", "length_angstrom": 1.089}
{"bond": "C19-H37", "length_angstrom": 1.081}
{"bond": "C23-H38", "length_angstrom": 1.081}

{"angle": "N1-S2-O3", "value_degrees": 107.6}
{"angle": "N1-S2-O4", "value_degrees": 108.3}
{"angle": "N1-S2-C5", "value_degrees": 102.5}
{"angle": "O3-S2-O4", "value_degrees": 121.7}
{"angle": "O3-S2-C5", "value_degrees": 107.8}
{"angle": "O4-S2-C5", "value_degrees": 107.4}
{"angle": "S2-C5-C6", "value_degrees": 110.8}
{"angle": "S2-C5-C15", "value_degrees": 111.9}
{"angle": "C6-C5-C15", "value_degrees": 106.9}
{"angle": "C5-C6-C7", "value_degrees": 103.6}
{"angle": "C6-C7-N8", "value_degrees": 114.6}
{"angle": "C6-C7-C14", "value_degrees": 102.1}
{"angle": "N8-C7-C14", "value_degrees": 109.7}
{"angle": "C7-N8-C9", "value_degrees": 118.0}

## C=C[C@H]1CC[C@]2(F)N[C@]3(C(C)(C)C)NCN[C@@H]3C[C@H]2C1

{"bond": "C1=C2", "length_angstrom": 1.332}
{"bond": "C2-C3", "length_angstrom": 1.496}
{"bond": "C3-C4", "length_angstrom": 1.533}
{"bond": "C4-C5", "length_angstrom": 1.525}
{"bond": "C5-C6", "length_angstrom": 1.518}
{"bond": "C6-F7", "length_angstrom": 1.449}
{"bond": "C6-N8", "length_angstrom": 1.396}
{"bond": "N8-C9", "length_angstrom": 1.459}
{"bond": "C9-C10", "length_angstrom": 1.563}
{"bond": "C10-C11", "length_angstrom": 1.531}
{"bond": "C10-C12", "length_angstrom": 1.530}
{"bond": "C10-C13", "length_angstrom": 1.535}
{"bond": "C9-N14", "length_angstrom": 1.474}
{"bond": "N14-C15", "length_angstrom": 1.449}
{"bond": "C15-N16", "length_angstrom": 1.473}
{"bond": "N16-C17", "length_angstrom": 1.476}
{"bond": "C17-C18", "length_angstrom": 1.525}
{"bond": "C18-C19", "length_angstrom": 1.518}
{"bond": "C19-C20", "length_angstrom": 1.522}
{"bond": "C20-C3", "length_angstrom": 1.533}
{"bond": "C19-C6", "length_angstrom": 1.519}
{"bond": "C17-C9", "length_angstrom": 1.553}
{"bond": "C1-H21", "length_angstrom": 1.082}
{"bond": "C1-H22", "length_angstrom": 1.080}
{"bond": "C2-H23", "length_angstrom": 1.087}
{"bond": "C3-H24", "length_angstrom": 1.096}
{"bond": "C4-H25", "length_angstrom": 1.091}
{"bond": "C4-H26", "length_angstrom": 1.092}
{"bond": "C5-H27", "length_angstrom": 1.092}
{"bond": "C5-H28", "length_angstrom": 1.092}
{"bond": "N8-H29", "length_angstrom": 1.007}
{"bond": "C11-H30", "length_angstrom": 1.090}
{"bond": "C11-H31", "length_angstrom": 1.091}
{"bond": "C11-H32", "length_angstrom": 1.091}
{"bond": "C12-H33", "length_angstrom": 1.086}
{"bond": "C12-H34", "length_angstrom": 1.091}
{"bond": "C12-H35", "length_angstrom": 1.091}
{"bond": "C13-H36", "length_angstrom": 1.091}
{"bond": "C13-H37", "length_angstrom": 1.090}
{"bond": "C13-H38", "length_angstrom": 1.090}
{"bond": "N14-H39", "length_angstrom": 1.012}
{"bond": "C15-H40", "length_angstrom": 1.093}
{"bond": "C15-H41", "length_angstrom": 1.088}
{"bond": "N16-H42", "length_angstrom": 1.011}
{"bond": "C17-H43", "length_angstrom": 1.092}
{"bond": "C18-H44", "length_angstrom": 1.093}
{"bond": "C18-H45", "length_angstrom": 1.091}
{"bond": "C19-H46", "length_angstrom": 1.096}
{"bond": "C20-H47", "length_angstrom": 1.093}
{"bond": "C20-H48", "length_angstrom": 1.092}

{"angle": "C1-C2-C3", "value_degrees": 124.8}
{"angle": "C2-C3-C4", "value_degrees": 110.8}
{"angle": "C2-C3-C20", "value_degrees": 110.8}
{"angle": "C4-C3-C20", "value_degrees": 110.2}
{"angle": "C3-C4-C5", "value_degrees": 111.8}
{"angle": "C4-C5-C6", "value_degrees": 111.2}
{"angle": "C5-C6-F7", "value_degrees": 104.3}
{"angle": "C5-C6-N8", "value_degrees": 111.4}
{"angle": "C5-C6-C19", "value_degrees": 111.7}
{"angle": "F7-C6-N8", "value_degrees": 111.6}
{"angle": "F7-C6-C19", "value_degrees": 105.9}
{"angle": "N8-C6-C19", "value_degrees": 111.5}
{"angle": "C6-N8-C9", "value_degrees": 126.6}
{"angle": "N8-C9-C10", "value_degrees": 114.1}